## Vibrations of COc1ccc(/C=C(\C)P(C)C)cc1, C12H17OP, calculated (gas phase, harmonic)

Vibrational wavenumbers, cm⁻¹: 34, 40, 55, 97, 106, 154, 184, 191, 202, 219, 232, 237, 268, 277, 293, 332, 396, 411, 428, 472, 498, 538, 551, 643, 682, 716, 720, 737, 787, 823, 826, 839, 855, 873, 910, 914, 960, 965, 979, 996, 1030, 1050, 1082, 1125, 1142, 1183, 1196, 1213, 1233, 1289, 1313, 1325, 1334, 1337, 1374, 1411, 1446, 1466, 1467, 1477, 1480, 1480, 1497, 1501, 1507, 1517, 1550, 1619, 1659, 1664, 3021, 3026, 3029, 3030, 3090, 3092, 3112, 3114, 3116, 3124, 3128, 3130, 3158, 3176, 3198, 3206, 3220
Zero-point energy: 163.5 kcal/mol
Entropy at 298.15 K (vibrations below 60 cm^-1 counted as 60): 522.5 J/(mol K)
Rotational constants (GHz): 1.947, 0.220, 0.209